Conformers, calculated (isolated molecules, atoms numbered as in the SMILES, hydrogens last, ±0.4 kJ/mol)

NN[C@@H]1CCC[C@@H]2C[C@H](NC(=O)Nc3cccc(C(=O)O)c3)[C@H]21

conformer  shape                                                                                                                                                                                                 ΔE (kJ/mol)
1          H24-N1-N2-C3 -156°; N1-N2-C3-C4 -164°; C8-C9-N10-C11 142°; C9-N10-C11-O12 -155°; N10-C11-N13-C14 179°; N2 on C3 equatorial; C8 on C7 equatorial; C9 on C23 equatorial                                 0.0
2          H24-N1-N2-C3 -146°; N1-N2-C3-C4 72°; C8-C9-N10-C11 -175°; C9-N10-C11-O12 -9°; N10-C11-N13-C14 -179°; N2 on C3 equatorial; C8 on C7 equatorial; C9 on C23 equatorial; hydrogen bond N2-H···O12 2.28 Å  1.4
3          H24-N1-N2-C3 -164°; N1-N2-C3-C4 179°; C8-C9-N10-C11 79°; C9-N10-C11-O12 155°; N10-C11-N13-C14 -178°; N2 on C3 equatorial; C8 on C7 equatorial; C9 on C23 equatorial                                   2.7
4          H24-N1-N2-C3 35°; N1-N2-C3-C4 -168°; C8-C9-N10-C11 67°; C9-N10-C11-O12 -163°; N10-C11-N13-C14 179°; N2 on C3 equatorial; C8 on C7 equatorial; C9 on C23 equatorial                                    4.7
5          H24-N1-N2-C3 -80°; N1-N2-C3-C4 69°; C8-C9-N10-C11 86°; C9-N10-C11-O12 -10°; N10-C11-N13-C14 178°; N2 on C3 equatorial; C8 on C7 equatorial; C9 on C23 equatorial                                      9.7

NN[C@@H]1CCC[C@H]2C[C@@H](NC(=O)Nc3cccc(C(=O)O)c3)[C@@H]21

conformer  shape                                                                                                                                                            ΔE (kJ/mol)
1          H24-N1-N2-C3 -150°; N1-N2-C3-C4 -61°; C8-C9-N10-C11 175°; C9-N10-C11-O12 -171°; N10-C11-N13-C14 178°; N2 on C3 axial; C8 on C7 equatorial; C9 on C23 equatorial  0.0
2          H24-N1-N2-C3 141°; N1-N2-C3-C4 178°; C8-C9-N10-C11 163°; C9-N10-C11-O12 -166°; N10-C11-N13-C14 -177°; N2 on C3 axial; C8 on C7 equatorial; C9 on C23 equatorial  4.4
3          H24-N1-N2-C3 -85°; N1-N2-C3-C4 -68°; C8-C9-N10-C11 180°; C9-N10-C11-O12 9°; N10-C11-N13-C14 -178°; N2 on C3 axial; C8 on C7 equatorial; C9 on C23 equatorial     7.5
4          H24-N1-N2-C3 -85°; N1-N2-C3-C4 -68°; C8-C9-N10-C11 -179°; C9-N10-C11-O12 9°; N10-C11-N13-C14 -178°; N2 on C3 axial; C8 on C7 equatorial; C9 on C23 equatorial    8.8

NN[C@@H]1CCC[C@H]2C[C@H](NC(=O)Nc3cccc(C(=O)O)c3)[C@@H]21

conformer  shape                                                                                                                                                            ΔE (kJ/mol)
1          H24-N1-N2-C3 68°; N1-N2-C3-C4 -163°; C8-C9-N10-C11 80°; C9-N10-C11-O12 -8°; N10-C11-N13-C14 176°; N2 on C3 axial; C8 on C7 equatorial; C9 on C23 equatorial      0.0
2          H24-N1-N2-C3 76°; N1-N2-C3-C4 -163°; C8-C9-N10-C11 82°; C9-N10-C11-O12 166°; N10-C11-N13-C14 -178°; N2 on C3 axial; C8 on C7 equatorial; C9 on C23 equatorial    5.7
3          H24-N1-N2-C3 -30°; N1-N2-C3-C4 -69°; C8-C9-N10-C11 126°; C9-N10-C11-O12 8°; N10-C11-N13-C14 -173°; N2 on C3 axial; C8 on C7 equatorial; C9 on C23 equatorial     13.3
4          H24-N1-N2-C3 -162°; N1-N2-C3-C4 -144°; C8-C9-N10-C11 127°; C9-N10-C11-O12 -10°; N10-C11-N13-C14 176°; N2 on C3 axial; C8 on C7 equatorial; C9 on C23 equatorial  15.6
5          H24-N1-N2-C3 83°; N1-N2-C3-C4 -62°; C8-C9-N10-C11 74°; C9-N10-C11-O12 9°; N10-C11-N13-C14 -177°                                                                  17.6

C#CCN[C@@H](C(=O)O)c1ccc(N)cc1

conformer  shape                                                                                                                        ΔE (kJ/mol)
1          C2-C3-N4-C5 -65°; C3-N4-C5-C6 -171°; N4-C5-C6-O7 34°; C5-C6-O8-H21 -176°; N4-C5-C9-C10 111°                                  0.0
2          C2-C3-N4-C5 57°; C3-N4-C5-C6 68°; N4-C5-C6-O7 16°; C5-C6-O8-H21 -177°; N4-C5-C9-C10 129°                                     0.9
3          C2-C3-N4-C5 176°; C3-N4-C5-C6 81°; N4-C5-C6-O7 -156°; C5-C6-O8-H21 -6°; N4-C5-C9-C10 143°; hydrogen bond O8-H···N4 1.96 Å    1.5
4          C2-C3-N4-C5 -57°; C3-N4-C5-C6 162°; N4-C5-C6-O7 -28°; C5-C6-O8-H21 -9°; N4-C5-C9-C10 132°                                    1.8
5          C2-C3-N4-C5 -59°; C3-N4-C5-C6 -174°; N4-C5-C6-O7 -156°; C5-C6-O8-H21 -5°; N4-C5-C9-C10 124°; hydrogen bond O8-H···N4 1.98 Å  2.8

CC[C@H]1C=C[C@@H]([N+](=O)[O-])C=C1

conformer  shape                              ΔE (kJ/mol)
1          C1-C2-C3-C4 -63°; C5-C6-N7-O8 61°  0.0
2          C1-C2-C3-C4 61°; C5-C6-N7-O8 62°   1.5

CC[C@H]1C=C[C@H]([N+](=O)[O-])C=C1

conformer  shape                               ΔE (kJ/mol)
1          C1-C2-C3-C4 -62°; C5-C6-N7-O8 119°  0.0
2          C1-C2-C3-C4 172°; C5-C6-N7-O8 117°  1.9